Bond lengths and angles of C1CC[C@H]2CCC[C@H](CO[C@H]3CCNC3)[C@H]2CC1 (calculated, isolated molecules, atoms numbered as in the SMILES, hydrogens last)

bond: length (Å)
- C1-C2: 1.526
- C2-C3: 1.527
- C3-C4: 1.537
- C4-C5: 1.530
- C5-C6: 1.522
- C6-C7: 1.521
- C7-C8: 1.527
- C8-C9: 1.520
- C9-O10: 1.414
- O10-C11: 1.414
- C11-C12: 1.536
- C12-C13: 1.525
- C13-N14: 1.460
- N14-C15: 1.460
- C8-C16: 1.538
- C16-C17: 1.537
- C17-C18: 1.531
- C18-C1: 1.530
- C16-C4: 1.537
- C15-C11: 1.538
- C1-H19: 1.092
- C1-H20: 1.095
- C2-H21: 1.092
- C2-H22: 1.094
- C3-H23: 1.093
- C3-H24: 1.094
- C4-H25: 1.094
- C5-H26: 1.092
- C5-H27: 1.095
- C6-H28: 1.091
- C6-H29: 1.095
- C7-H30: 1.093
- C7-H31: 1.093
- C8-H32: 1.098
- C9-H33: 1.096
- C9-H34: 1.097
- C11-H35: 1.095
- C12-H36: 1.088
- C12-H37: 1.087
- C13-H38: 1.100
- C13-H39: 1.088
- N14-H40: 1.010
- C15-H41: 1.099
- C15-H42: 1.089
- C16-H43: 1.094
- C17-H44: 1.092
- C17-H45: 1.096
- C18-H46: 1.092
- C18-H47: 1.093

angle: value (degrees)
- C2-C1-C18: 116.3
- C1-C2-C3: 115.0
- C2-C3-C4: 112.1
- C3-C4-C5: 112.7
- C3-C4-C16: 113.6
- C5-C4-C16: 110.4
- C4-C5-C6: 112.3
- C5-C6-C7: 109.6
- C6-C7-C8: 111.2
- C7-C8-C9: 110.7
- C7-C8-C16: 112.1
- C9-C8-C16: 112.0
- C8-C9-O10: 109.0
- C9-O10-C11: 113.1